Vibrations, calculated (gas phase, harmonic)

**N#C[C@@H]1C[C@@H](C#N)C(=O)O1, C6H4N2O2**

Vibrational wavenumbers, cm⁻¹: 64, 83, 133, 177, 230, 281, 409, 449, 488, 505, 576, 594, 704, 773, 816, 852, 974, 1010, 1046, 1070, 1102, 1155, 1203, 1284, 1292, 1326, 1382, 1383, 1501, 1887, 2296, 2309, 3059, 3095, 3131, 3165
Zero-point energy: 2.591 eV
Entropy at 298.15 K (vibrations below 60 cm^-1 counted as 60): 386.8 J/(mol K)
Rotational constants (GHz): 2.524, 0.983, 0.817

**N#C[C@@H]1C[C@H](C#N)C(=O)O1, C6H4N2O2**

Vibrational wavenumbers, cm⁻¹: 65, 97, 132, 166, 227, 272, 405, 459, 481, 490, 542, 620, 637, 726, 817, 892, 991, 1044, 1054, 1094, 1099, 1167, 1204, 1279, 1294, 1351, 1372, 1402, 1504, 1884, 2306, 2309, 3058, 3067, 3095, 3162
Zero-point energy: 2.589 eV
Entropy at 298.15 K (vibrations below 60 cm^-1 counted as 60): 387.6 J/(mol K)
Rotational constants (GHz): 2.669, 0.906, 0.737

**C=C[C@@H](OC/C=C/CC)c1ccc(C)cc1, C15H20O**

Vibrational wavenumbers, cm⁻¹: 9, 27, 43, 47, 65, 69, 89, 133, 170, 197, 204, 224, 244, 299, 313, 320, 362, 368, 392, 411, 490, 515, 560, 588, 600, 647, 649, 734, 737, 793, 828, 836, 853, 870, 894, 944, 948, 959, 982, 986, 998, 1008, 1013, 1020, 1040, 1042, 1064, 1086, 1109, 1115, 1127, 1143, 1163, 1197, 1222, 1243, 1271, 1280, 1296, 1317, 1322, 1329, 1338, 1347, 1378, 1386, 1402, 1417, 1422, 1442, 1444, 1480, 1496, 1498, 1502, 1508, 1515, 1552, 1625, 1662, 1691, 1724, 2971, 3000, 3015, 3036, 3037, 3045, 3088, 3103, 3111, 3116, 3121, 3125, 3154, 3158, 3167, 3169, 3170, 3176, 3192, 3256
Zero-point energy: 8.483 eV
Entropy at 298.15 K (vibrations below 60 cm^-1 counted as 60): 557.6 J/(mol K)
Rotational constants (GHz): 0.605, 0.458, 0.301

**CCOCC[C@@]1(Cl)CC[C@@H](C)C[C@@H]1[Si](C)(C)CCO, C15H31ClO2Si**

Vibrational wavenumbers, cm⁻¹: 44, 53, 64, 75, 82, 97, 117, 121, 126, 149, 151, 160, 171, 182, 190, 205, 211, 215, 225, 236, 254, 260, 268, 274, 288, 312, 343, 350, 386, 432, 437, 467, 488, 491, 518, 544, 561, 619, 654, 681, 694, 702, 753, 782, 786, 809, 821, 826, 841, 849, 862, 886, 912, 933, 946, 950, 968, 976, 999, 1008, 1042, 1053, 1082, 1084, 1090, 1112, 1134, 1148, 1154, 1171, 1178, 1192, 1198, 1207, 1217, 1239, 1244, 1280, 1281, 1286, 1288, 1310, 1316, 1319, 1334, 1340, 1360, 1364, 1373, 1390, 1395, 1399, 1404, 1409, 1419, 1424, 1446, 1456, 1462, 1466, 1471, 1478, 1481, 1490, 1496, 1497, 1501, 1503, 1507, 1510, 1520, 1521, 1538, 2992, 2999, 3009, 3015, 3017, 3020, 3027, 3028, 3029, 3029, 3033, 3037, 3045, 3047, 3052, 3054, 3057, 3068, 3070, 3081, 3091, 3096, 3105, 3106, 3107, 3119, 3123, 3126, 3136, 3138, 3729
Zero-point energy: 12.087 eV
Entropy at 298.15 K (vibrations below 60 cm^-1 counted as 60): 668.7 J/(mol K)
Rotational constants (GHz): 0.344, 0.291, 0.246

**C=C[C@@H](OC/C=C\c1ccc(Cl)cc1)C1CCC1, C16H19ClO**

Vibrational wavenumbers, cm⁻¹: 16, 35, 45, 64, 76, 87, 104, 127, 159, 168, 207, 241, 266, 297, 326, 341, 362, 382, 411, 417, 448, 470, 489, 563, 602, 642, 672, 685, 694, 731, 767, 771, 813, 845, 862, 863, 890, 930, 933, 954, 964, 968, 969, 979, 986, 996, 1006, 1022, 1035, 1048, 1074, 1082, 1108, 1120, 1122, 1163, 1186, 1196, 1199, 1212, 1241, 1257, 1258, 1263, 1281, 1283, 1305, 1307, 1311, 1323, 1330, 1349, 1381, 1410, 1423, 1446, 1463, 1482, 1489, 1508, 1515, 1530, 1609, 1642, 1687, 1692, 2995, 3056, 3062, 3065, 3066, 3077, 3107, 3110, 3122, 3132, 3133, 3141, 3149, 3165, 3178, 3192, 3212, 3213, 3228
Zero-point energy: 8.454 eV
Entropy at 298.15 K (vibrations below 60 cm^-1 counted as 60): 565.1 J/(mol K)
Rotational constants (GHz): 0.623, 0.214, 0.196